Calculated effects of one substituent (isolated molecules, 298.15 K, from a machine-learned potential, ±1.9 kJ/mol):

Bond dissociation enthalpy:

substituent,molecule,product,bond dissociation enthalpy (kJ/mol)
isopropyl,CC(C)c1cc2cccc(S)c2[nH]1,CC(C)c1cc2c[c]cc(S)c2[nH]1 + [H],472.0
dimethylamino,CN(C)c1cc2cccc(S)c2[nH]1,CN(C)c1cc2c[c]cc(S)c2[nH]1 + [H],472.1
amino,Nc1cc2cccc(S)c2[nH]1,Nc1cc2c[c]cc(S)c2[nH]1 + [H],472.2
methoxy,COc1cc2cccc(S)c2[nH]1,COc1cc2c[c]cc(S)c2[nH]1 + [H],472.4
acetamido,CC(=O)Nc1cc2cccc(S)c2[nH]1,CC(=O)Nc1cc2c[c]cc(S)c2[nH]1 + [H],472.5
hydroxy,Oc1cc2cccc(S)c2[nH]1,Oc1cc2c[c]cc(S)c2[nH]1 + [H],472.5
benzyl,Sc1cccc2cc(Cc3ccccc3)[nH]c12,Sc1c[c]cc2cc(Cc3ccccc3)[nH]c12 + [H],472.6
aminomethyl,NCc1cc2cccc(S)c2[nH]1,NCc1cc2c[c]cc(S)c2[nH]1 + [H],472.6
tert-butyl,CC(C)(C)c1cc2cccc(S)c2[nH]1,CC(C)(C)c1cc2c[c]cc(S)c2[nH]1 + [H],472.6
ethyl,CCc1cc2cccc(S)c2[nH]1,CCc1cc2c[c]cc(S)c2[nH]1 + [H],472.7
acetoxy,CC(=O)Oc1cc2cccc(S)c2[nH]1,CC(=O)Oc1cc2c[c]cc(S)c2[nH]1 + [H],472.8
methyl,Cc1cc2cccc(S)c2[nH]1,Cc1cc2c[c]cc(S)c2[nH]1 + [H],472.8
cyclopropyl,Sc1cccc2cc(C3CC3)[nH]c12,Sc1c[c]cc2cc(C3CC3)[nH]c12 + [H],472.8
phenyl,Sc1cccc2cc(-c3ccccc3)[nH]c12,Sc1c[c]cc2cc(-c3ccccc3)[nH]c12 + [H],472.8
H,Sc1cccc2cc[nH]c12,Sc1c[c]cc2cc[nH]c12 + [H],473.0
fluoro,Fc1cc2cccc(S)c2[nH]1,Fc1cc2c[c]cc(S)c2[nH]1 + [H],473.0
hydroxymethyl,OCc1cc2cccc(S)c2[nH]1,OCc1cc2c[c]cc(S)c2[nH]1 + [H],473.1
vinyl,C=Cc1cc2cccc(S)c2[nH]1,C=Cc1cc2c[c]cc(S)c2[nH]1 + [H],473.2
methylthio,CSc1cc2cccc(S)c2[nH]1,CSc1cc2c[c]cc(S)c2[nH]1 + [H],473.2
bromo,Sc1cccc2cc(Br)[nH]c12,Sc1c[c]cc2cc(Br)[nH]c12 + [H],473.3
mercapto,Sc1cc2cccc(S)c2[nH]1,Sc1cc2c[c]cc(S)c2[nH]1 + [H],473.3
chloro,Sc1cccc2cc(Cl)[nH]c12,Sc1c[c]cc2cc(Cl)[nH]c12 + [H],473.3
ethynyl,C#Cc1cc2cccc(S)c2[nH]1,C#Cc1cc2c[c]cc(S)c2[nH]1 + [H],473.4
carbamoyl,NC(=O)c1cc2cccc(S)c2[nH]1,NC(=O)c1cc2c[c]cc(S)c2[nH]1 + [H],473.5
methoxycarbonyl,COC(=O)c1cc2cccc(S)c2[nH]1,COC(=O)c1cc2c[c]cc(S)c2[nH]1 + [H],473.6
acetyl,CC(=O)c1cc2cccc(S)c2[nH]1,CC(=O)c1cc2c[c]cc(S)c2[nH]1 + [H],473.7
carboxy,O=C(O)c1cc2cccc(S)c2[nH]1,O=C(O)c1cc2c[c]cc(S)c2[nH]1 + [H],473.9
formyl,O=Cc1cc2cccc(S)c2[nH]1,O=Cc1cc2c[c]cc(S)c2[nH]1 + [H],474.0
trifluoromethyl,FC(F)(F)c1cc2cccc(S)c2[nH]1,FC(F)(F)c1cc2c[c]cc(S)c2[nH]1 + [H],474.1
methylsulfonyl,CS(=O)(=O)c1cc2cccc(S)c2[nH]1,CS(=O)(=O)c1cc2c[c]cc(S)c2[nH]1 + [H],474.3
cyano,N#Cc1cc2cccc(S)c2[nH]1,N#Cc1cc2c[c]cc(S)c2[nH]1 + [H],474.4
nitro,O=[N+]([O-])c1cc2cccc(S)c2[nH]1,O=[N+]([O-])c1cc2c[c]cc(S)c2[nH]1 + [H],474.5

Proton affinity:

substituent,molecule,product,proton affinity (kJ/mol)
formyl,CSC(=S)CC=O,CSC(=[SH+])CC=O,859.0
H,CSC(C)=S,CSC(C)=[SH+],864.2
4-fluorophenyl,CSC(=S)Cc1ccc(F)cc1,CSC(=[SH+])Cc1ccc(F)cc1,876.0
isopropenyl,C=C(C)CC(=S)SC,C=C(C)CC(=[SH+])SC,884.5
phenyl,CSC(=S)Cc1ccccc1,CSC(=[SH+])Cc1ccccc1,885.9
dimethylphosphino,CSC(=S)CP(C)C,CSC(=[SH+])CP(C)C,887.0
4-methylphenyl,CSC(=S)Cc1ccc(C)cc1,CSC(=[SH+])Cc1ccc(C)cc1,892.1

substituent,molecule,product,proton affinity (kJ/mol)
cyano,N#CC1CN(O)CCO1,N#CC1CN(O)CC[OH+]1,755.9
trifluoromethyl,ON1CCOC(C(F)(F)F)C1,ON1CC[OH+]C(C(F)(F)F)C1,773.0
nitro,O=[N+]([O-])C1CN(O)CCO1,O=[N+]([O-])C1CN(O)CC[OH+]1,775.3
chloro,ON1CCOC(Cl)C1,ON1CC[OH+]C(Cl)C1,778.1
fluoro,ON1CCOC(F)C1,ON1CC[OH+]C(F)C1,782.9
bromo,ON1CCOC(Br)C1,ON1CC[OH+]C(Br)C1,787.8
methylsulfonyl,CS(=O)(=O)C1CN(O)CCO1,CS(=O)(=O)C1CN(O)CC[OH+]1,803.4
H,ON1CCOCC1,ON1CC[OH+]CC1,809.9
ethynyl,C#CC1CN(O)CCO1,C#CC1CN(O)CC[OH+]1,811.8
formyl,O=CC1CN(O)CCO1,O=CC1CN(O)CC[OH+]1,813.2
hydroxy,OC1CN(O)CCO1,OC1CN(O)CC[OH+]1,815.0
mercapto,ON1CCOC(S)C1,ON1CC[OH+]C(S)C1,815.5
carboxy,O=C(O)C1CN(O)CCO1,O=C(O)C1CN(O)CC[OH+]1,818.3
methylthio,CSC1CN(O)CCO1,CSC1CN(O)CC[OH+]1,820.1
methyl,CC1CN(O)CCO1,CC1CN(O)CC[OH+]1,824.4
methoxy,COC1CN(O)CCO1,COC1CN(O)CC[OH+]1,824.4
ethyl,CCC1CN(O)CCO1,CCC1CN(O)CC[OH+]1,825.3
isopropyl,CC(C)C1CN(O)CCO1,CC(C)C1CN(O)CC[OH+]1,827.9
vinyl,C=CC1CN(O)CCO1,C=CC1CN(O)CC[OH+]1,831.5
acetyl,CC(=O)C1CN(O)CCO1,CC(=O)C1CN(O)CC[OH+]1,836.9
phenyl,ON1CCOC(c2ccccc2)C1,ON1CC[OH+]C(c2ccccc2)C1,840.5
hydroxymethyl,OCC1CN(O)CCO1,OCC1CN(O)CC[OH+]1,841.8
tert-butyl,CC(C)(C)C1CN(O)CCO1,CC(C)(C)C1CN(O)CC[OH+]1,842.6
acetoxy,CC(=O)OC1CN(O)CCO1,CC(=O)OC1CN(O)CC[OH+]1,842.7
methoxycarbonyl,COC(=O)C1CN(O)CCO1,COC(=O)C1CN(O)CC[OH+]1,842.8
cyclopropyl,ON1CCOC(C2CC2)C1,ON1CC[OH+]C(C2CC2)C1,843.2
benzyl,ON1CCOC(Cc2ccccc2)C1,ON1CC[OH+]C(Cc2ccccc2)C1,855.4